# Isomers of C5H5F3OS (calculated, isolated molecules, 298.15 K, machine-learned potential, ±0.02 eV)

isomer	ΔH relative to the lowest isomer listed (eV)
C[S@](=O)C=C=CC(F)(F)F	0.706
FC(F)(F)OC=C=CCS	0.114
FC(F)(F)OCC=C=CS	0.000